**Bonds broken and formed, computed (gas phase, 298.15 K, bond dissociation enthalpies in kJ/mol, ±2 kJ/mol)**

Fc1ccc(Cc2ccccc2)c(Cl)c1 + F (hydrogen fluoride) -> FF (fluorine) + Clc1ccccc1Cc1ccccc1
Broken: F-C in Fc1ccc(Cc2ccccc2)c(Cl)c1 528, F-H in F (hydrogen fluoride) 570
Formed: F-F in FF (fluorine) 160, C-H in Clc1ccccc1Cc1ccccc1 473
ΔH = 1098 - 633 = 465 kJ/mol

Fc1ccc(Cl)c(C(F)(F)F)c1 + [H][H] (hydrogen) -> Fc1ccc(Cl)cc1 + FC(F)F (fluoroform)
Broken: C-C in Fc1ccc(Cl)c(C(F)(F)F)c1 454, H-H in [H][H] (hydrogen) 435
Formed: C-H in Fc1ccc(Cl)cc1 480, C-H in FC(F)F (fluoroform) 446
ΔH = 889 - 926 = -37 kJ/mol